Bonds broken and formed (computed, gas phase, 298.15 K, bond dissociation enthalpies in kJ/mol, ±2 kJ/mol):

C#Cc1nc(Cl)cs1 + OO (hydrogen peroxide) → Oc1nc(Cl)cs1 + C#CO (hydroxyacetylene); broken C-C in C#Cc1nc(Cl)cs1 574.5, O-O in OO (hydrogen peroxide) 209.5; formed C-O in Oc1nc(Cl)cs1 477.0, C-O in C#CO (hydroxyacetylene) 512.3; ΔH 784.0 - 989.3 = -205.3 kJ/mol

C#Cc1nc(O)cs1 + O (water) → Oc1csc(O)n1 + C#C (acetylene); broken C-C in C#Cc1nc(O)cs1 577.6, O-H in O (water) 496.4; formed C-O in Oc1csc(O)n1 475.8, C-H in C#C (acetylene) 557.2; ΔH 1074.0 - 1033.0 = 41.0 kJ/mol